# Reaction energies (calculated, isolated molecules, 298.15 K, machine-learned potential, ±0.6 kcal/mol)

reaction	type	reaction enthalpy (kcal/mol)	ΔG (kcal/mol)
CS(=O)(=O)OCc1ccc(Cl)cc1 + C ⇌ COS(C)(=O)=O + Cc1ccc(Cl)cc1	exchange of groups with methane	5.0	0.8
CS(=O)(=O)OCc1ccc(Cl)cc1 + ClCl ⇌ CS(=O)(=O)OCc1ccc(Cl)cc1Cl + Cl	chlorination of the aromatic ring	-27.1	-26.5
CS(=O)(=O)OCc1ccc(Cl)cc1 + ClCl ⇌ CS(=O)(=O)OCc1ccc(Cl)c(Cl)c1 + Cl	chlorination of the aromatic ring	-25.5	-25.6
CS(=O)(=O)OCc1ccc(Cl)cc1 + O[N+](=O)[O-] ⇌ CS(=O)(=O)OCc1ccc(Cl)c([N+](=O)[O-])c1 + O	nitration of the aromatic ring with nitric acid	-21.4	-20.4
CS(=O)(=O)CS(=O)(=O)NCS + ClCl ⇌ O=S(=O)(CCl)CS(=O)(=O)NCS + Cl	chlorination of a saturated carbon	-17.4	-17.5
CS(=O)(=O)CS(=O)(=O)NCS + ClCl ⇌ CS(=O)(=O)CS(=O)(=O)NC(S)Cl + Cl	chlorination of a saturated carbon	-22.4	-22.0
CON1CC(N)CC1=O + ClCl ⇌ CON1C(=O)CC(N)C1Cl + Cl	chlorination of a saturated carbon	-33.0	-32.2
CON1CC(N)CC1=O + ClCl ⇌ CON1CC(N)C(Cl)C1=O + Cl	chlorination of a saturated carbon	-27.3	-26.9
C=CCCN=C(CBr)OC + C=CC=C ⇌ COC(CBr)=NCCC1CC=CCC1	Diels-Alder reaction with 1,3-butadiene	-39.3	-23.8
C=CCCN=C(CBr)OC + [H][H] ⇌ CCCCN=C(CBr)OC	hydrogenation of the C=C bond	-29.6	-20.9
C=CCCN=C(CBr)OC + Cl ⇌ C=CCCN=C(CCl)OC + Br	exchange of bromine for chlorine	3.0	2.7
C=CCCN=C(CBr)OC + BrBr ⇌ COC(CBr)=NCCC(Br)CBr	addition of bromine to the C=C bond	-29.9	-17.6
O=C(C[SiH3])C(=O)CCCl + CO ⇌ COC(O)(CCCl)C(=O)C[SiH3]	addition of methanol to the carbonyl group	-12.2	0.5
O=C(C[SiH3])C(=O)CCCl + [H][H] ⇌ O=C(C[SiH3])C(O)CCCl	hydrogenation of the C=O bond	-20.3	-11.6
O=C(C[SiH3])C(=O)CCCl + NO ⇌ O=C(C[SiH3])C(CCCl)=NO + O	oxime formation	-15.0	-13.1
O=C(C[SiH3])C(=O)CCCl + C#N ⇌ N#CC(O)(CCCl)C(=O)C[SiH3]	addition of hydrogen cyanide to the carbonyl group	-13.4	-2.0
FC(F)c1nc[nH]n1 + ClCl ⇌ FC(F)(Cl)c1nc[nH]n1 + Cl	chlorination of a saturated carbon	-28.1	-27.1
FC(F)c1nc[nH]n1 + ClCl ⇌ FC(F)c1n[nH]c(Cl)n1 + Cl	chlorination of the aromatic ring	-26.3	-25.9
FC(F)c1nc[nH]n1 + O[N+](=O)[O-] ⇌ O=[N+]([O-])c1nc(C(F)F)n[nH]1 + O	nitration of the aromatic ring with nitric acid	-21.0	-19.6
C1CC2NCNCC2N1 + ClCl ⇌ ClC12CNCNC1CCN2 + Cl	chlorination of a saturated carbon	-42.4	-41.6
C1CC2NCNCC2N1 + ClCl ⇌ ClC12CCNC1CNCN2 + Cl	chlorination of a saturated carbon	-39.4	-38.8